Reaction thermochemistry, calculated (gas phase, 298.15 K, ±0.6 kcal/mol)

reaction: type | heat of reaction (kcal/mol)
COC(C)CCC(N)=O + water (O) = COC(C)CCC(=O)O + ammonia (N): hydrolysis of the C(=O)-N bond | 0.7